# Tautomeric equilibria, computed (gas phase, 298.15 K, ±0.016 eV)

| tautomer A | tautomer B | ΔH (A to B) (eV) | ΔG (A to B) (eV) |
| --- | --- | --- | --- |
| C=C(C)C=C(O)CC | CCC(=O)C=C(C)C | -0.440 | -0.488 |
| C=C(C)C=C(O)CC | CC=C(O)C=C(C)C | 0.056 | 0.010 |
| C=C(C)C=C(O)CC | C=C(C)CC(O)=CC | 0.088 | 0.066 |
| C=C(C)C=C(O)CC | C=C(C)CC(=O)CC | -0.325 | -0.349 |